Computed conformers (isolated molecules, atoms numbered as in the SMILES, hydrogens last, ±0.1 kcal/mol)

O=[N+]([O-])[C@@]1(/N=N/c2nnno2)[C@@H](S)[C@@H]2c3nc[nH]c3C[C@H]2[C@@H]1Cl

conformer,shape,relative energy (kcal/mol)
1,O1-N2-C4-N5 163°; N2-C4-N5-N6 156°; N5-N6-C7-N8 -179°; C4-C12-S13-H25 72°,0.00
2,O1-N2-C4-N5 -34°; N2-C4-N5-N6 160°; N5-N6-C7-N8 180°; C4-C12-S13-H25 -67°,0.43
3,O1-N2-C4-N5 148°; N2-C4-N5-N6 157°; N5-N6-C7-N8 -179°; C4-C12-S13-H25 165°,0.84
4,O1-N2-C4-N5 147°; N2-C4-N5-N6 155°; N5-N6-C7-N8 -38°; C4-C12-S13-H25 165°,1.93
5,O1-N2-C4-N5 -24°; N2-C4-N5-N6 -41°; N5-N6-C7-N8 174°; C4-C12-S13-H25 73°,3.15

O=[N+]([O-])[C@@]1(/N=N/c2nnno2)[C@@H](S)[C@H]2c3nc[nH]c3C[C@H]2[C@@H]1Cl

conformer,shape,relative energy (kcal/mol)
1,O1-N2-C4-N5 113°; N2-C4-N5-N6 -15°; N5-N6-C7-N8 179°; C4-C12-S13-H25 -69°,0.00
2,O1-N2-C4-N5 121°; N2-C4-N5-N6 140°; N5-N6-C7-N8 -177°; C4-C12-S13-H25 85°,0.87
3,O1-N2-C4-N5 94°; N2-C4-N5-N6 -1°; N5-N6-C7-N8 175°; C4-C12-S13-H25 81°,0.94
4,O1-N2-C4-N5 -32°; N2-C4-N5-N6 161°; N5-N6-C7-N8 178°; C4-C12-S13-H25 91°,1.17
5,O1-N2-C4-N5 -59°; N2-C4-N5-N6 -18°; N5-N6-C7-N8 -30°; C4-C12-S13-H25 164°,1.34

O=[N+]([O-])[C@@]1(NO)[C@@H](C(F)F)C[C@@H]2NCC[C@@H]21

conformer,shape,relative energy (kcal/mol)
1,O1-N2-C4-N5 147°; N2-C4-N5-O6 -60°; C4-N5-O6-H18 -124°; C4-C7-C8-F9 -179°,0.00
2,O1-N2-C4-N5 -32°; N2-C4-N5-O6 -63°; C4-N5-O6-H18 -122°; C4-C7-C8-F9 78°,2.30
3,O1-N2-C4-N5 51°; N2-C4-N5-O6 50°; C4-N5-O6-H18 106°; C4-C7-C8-F9 166°,2.79
4,O1-N2-C4-N5 162°; N2-C4-N5-O6 81°; C4-N5-O6-H18 -98°; C4-C7-C8-F9 69°; hydrogen bond N5-H···N13 2.17 Å,3.12
5,O1-N2-C4-N5 -27°; N2-C4-N5-O6 81°; C4-N5-O6-H18 -95°; C4-C7-C8-F9 66°; hydrogen bond O6-H···O1 2.24 Å,5.18

O=[N+]([O-])[C@@]1(NO)Cc2cscc21

conformer,shape,relative energy (kcal/mol)
1,O1-N2-C4-N5 -137°; N2-C4-N5-O6 58°; C4-N5-O6-H14 123°,0.00
2,O1-N2-C4-N5 -9°; N2-C4-N5-O6 78°; C4-N5-O6-H14 -100°,1.02
3,O1-N2-C4-N5 -169°; N2-C4-N5-O6 -78°; C4-N5-O6-H14 99°,1.41
4,O1-N2-C4-N5 108°; N2-C4-N5-O6 -77°; C4-N5-O6-H14 120°,2.87
5,O1-N2-C4-N5 131°; N2-C4-N5-O6 168°; C4-N5-O6-H14 114°,2.94

18
O=[N+]([O-])[C@@]1(NO)Cc2cscc21 conformer 1, 0.00 kcal/mol
O 1.777 -1.973 0.208
N 1.616 -0.870 0.693
O 2.127 -0.462 1.723
C 0.649 0.114 0.014
N 1.212 1.420 -0.015
O 2.461 1.320 -0.714
C 0.039 -0.401 -1.327
C -1.298 -0.420 -0.591
C -2.638 -0.642 -0.523
S -3.170 -0.297 1.085
C -1.607 0.143 1.659
C -0.736 0.019 0.621
H 1.478 1.667 0.934
H 2.357 1.954 -1.427
H 0.419 -1.367 -1.640
H 0.130 0.331 -2.125
H -3.350 -0.977 -1.259
H -1.467 0.440 2.685

18
O=[N+]([O-])[C@@]1(NO)Cc2cscc21 conformer 2, 1.02 kcal/mol
O -2.962 0.179 0.322
N -1.951 0.268 -0.352
O -1.907 0.615 -1.519
C -0.618 -0.120 0.281
N -0.830 -0.339 1.674
O -1.429 -1.619 1.861
C 0.123 -1.211 -0.590
C 1.202 -0.155 -0.797
C 2.390 0.274 -1.302
S 2.624 1.919 -0.825
C 1.143 2.025 0.048
C 0.518 0.820 -0.051
H 0.074 -0.411 2.125
H -2.354 -1.386 1.986
H 0.397 -2.084 -0.004
H -0.418 -1.505 -1.486
H 3.135 -0.216 -1.905
H 0.863 2.944 0.535

18
O=[N+]([O-])[C@@]1(NO)Cc2cscc21 conformer 3, 1.41 kcal/mol
O 2.108 1.364 -0.504
N 1.172 1.097 -1.236
O 0.924 1.645 -2.297
C 0.226 0.005 -0.746
N -0.645 -0.346 -1.821
O -1.663 0.649 -1.932
C 0.986 -1.206 -0.102
C 0.322 -0.798 1.207
C 0.065 -0.970 2.532
S -1.008 0.286 3.042
C -1.112 1.024 1.488
C -0.332 0.307 0.635
H -1.154 -1.179 -1.549
H -1.324 1.192 -2.650
H 0.686 -2.164 -0.523
H 2.067 -1.101 -0.131
H 0.403 -1.703 3.244
H -1.722 1.899 1.340

18
O=[N+]([O-])[C@@]1(NO)Cc2cscc21 conformer 4, 2.87 kcal/mol
O -2.567 0.472 0.093
N -1.628 1.235 -0.053
O -1.680 2.453 -0.018
C -0.267 0.627 -0.324
N 0.030 0.893 -1.704
O -0.727 -0.024 -2.497
C 0.844 1.128 0.658
C 0.968 -0.331 1.086
C 1.540 -1.329 1.814
S 0.740 -2.810 1.426
C -0.342 -2.095 0.292
C -0.073 -0.762 0.241
H 0.995 0.618 -1.859
H -1.272 0.558 -3.033
H 1.702 1.569 0.154
H 0.472 1.818 1.410
H 2.339 -1.325 2.535
H -1.074 -2.694 -0.221

O=[N+]([O-])[C@@]1(Nc2cnc[nH]2)CS[C@@H]2CCCC[C@H]21

conformer,shape,relative energy (kcal/mol)
1,O1-N2-C4-N5 22°; N2-C4-N5-C6 70°; C4-N5-C6-C7 106°; S12 on C13 equatorial; C4 on C18 equatorial; hydrogen bond N10-H···O1 2.19 Å,0.00
2,O1-N2-C4-N5 -159°; N2-C4-N5-C6 71°; C4-N5-C6-C7 -66°; S12 on C13 equatorial; C4 on C18 equatorial,1.30
3,O1-N2-C4-N5 17°; N2-C4-N5-C6 -89°; C4-N5-C6-C7 -95°; S12 on C13 equatorial; C4 on C18 equatorial; hydrogen bond N10-H···O1 2.20 Å,2.14
4,O1-N2-C4-N5 22°; N2-C4-N5-C6 -152°; C4-N5-C6-C7 115°; S12 on C13 equatorial; C4 on C18 equatorial; hydrogen bond N5-H···O1 2.02 Å,4.91
5,O1-N2-C4-N5 -158°; N2-C4-N5-C6 -179°; C4-N5-C6-C7 -5°; S12 on C13 equatorial; C4 on C18 equatorial,5.05

O=[N+]([O-])[C@@]1(Nc2cnc[nH]2)CS[C@H]2CCCC[C@@H]21

conformer,shape,relative energy (kcal/mol)
1,O1-N2-C4-N5 -174°; N2-C4-N5-C6 75°; C4-N5-C6-C7 106°; S12 on C13 equatorial; C4 on C18 equatorial; hydrogen bond N10-H···O3 2.18 Å,0.00
2,O1-N2-C4-N5 -170°; N2-C4-N5-C6 80°; C4-N5-C6-C7 -85°; S12 on C13 equatorial; C4 on C18 equatorial,0.31
3,O1-N2-C4-N5 15°; N2-C4-N5-C6 -88°; C4-N5-C6-C7 -107°; S12 on C13 equatorial; C4 on C18 equatorial; hydrogen bond N10-H···O1 2.14 Å,2.69
4,O1-N2-C4-N5 24°; N2-C4-N5-C6 -165°; C4-N5-C6-C7 121°; S12 on C13 equatorial; C4 on C18 equatorial,5.91